**Bond lengths and angles of COC(=O)[C@H](O)/C=C/C(=O)c1ccc(N)cc1 (calculated, gas phase, atoms numbered as in the SMILES, hydrogens last)**

bond,length (Å)
C1-O2,1.436
O2-C3,1.328
C3=O4,1.206
C3-C5,1.521
C5-O6,1.399
C5-C7,1.503
C7=C8,1.333
C8-C9,1.489
C9=O10,1.221
C9-C11,1.484
C11:C12,1.397
C12:C13,1.386
C13:C14,1.397
C14-N15,1.387
C14:C16,1.401
C16:C17,1.381
C17:C11,1.399

angle,value (degrees)
C1-O2-C3,114.7
O2-C3-O4,125.0
O2-C3-C5,112.4
O4-C3-C5,122.5
C3-C5-O6,109.2
C3-C5-C7,109.4
O6-C5-C7,113.1
C5-C7-C8,123.2
C7-C8-C9,120.0
C8-C9-O10,120.6
C8-C9-C11,118.6
O10-C9-C11,120.7
C9-C11-C12,123.4
C9-C11-C17,118.3